## Proton affinities (calculated, isolated molecules, 298.15 K, ±0.6 kcal/mol)

### O=C(C=CCCc1ccccc1)CBr

ion formed: atom; proton affinity (kcal/mol)
[OH+]=C(C=CCCc1ccccc1)CBr: O; 204.9

### CC(=O)NCNC(=O)CF

CC(=O)NCNC(=[OH+])CF: O; 220.1
CC(=[OH+])NCNC(=O)CF: O; 211.9

### O=P(O)(O)Cc1ccc(C(F)(F)F)cc1

OP(O)(=[OH+])Cc1ccc(C(F)(F)F)cc1: O; 204.6
O=P(O)([OH2+])Cc1ccc(C(F)(F)F)cc1: O; 172.9

### CC(C)C1CCCCC1CN

CC(C)C1CCCCC1C[NH3+]: N; 224.6

### C=Cc1nc(Cl)c[nH]1

C=Cc1[nH]cc(Cl)[nH+]1: N; 222.7

### Cc1ccc(C(O)C(O)CS(C)(=O)=O)cc1

Cc1ccc(C(O)C([OH2+])CS(C)(=O)=O)cc1: O; 207.0
Cc1ccc(C(O)C(O)CS(C)(=O)=[OH+])cc1: O; 206.7
Cc1ccc(C([OH2+])C(O)CS(C)(=O)=O)cc1: O; 206.6